## Isomers, calculated (isolated molecules, 298.15 K)

### C6H12ClN (±0.18 kcal/mol)

isomer: relative enthalpy (kcal/mol)
- C[C@@H]1CCC[C@@H](Cl)N1: 0.0
- C[C@@H]1CCC[C@H](Cl)N1: 4.3

### C12H17NO2 (±0.2 kcal/mol)

- CC(C)(C)/C(COc1ccccc1)=N/O: 0.0
- CC(C)(C)/C(COc1ccccc1)=N\O: 2.3

### C10H14N2 (±0.2 kcal/mol)

- C/C(=C\c1ccncc1)N(C)C: 0.0
- C/C(=C/c1ccncc1)N(C)C: 2.2

### C11H16 (±0.2 kcal/mol)

- C=CC[C@@H]1CCC=C[C@H]1C=C: 0.0
- C=CC[C@@H]1CCC=C[C@@H]1C=C: 0.7

### C10H13NO3 (±0.2 kcal/mol)

- C=C[C@@H](CC#N)OC/C=C/CC(=O)O: 0.0
- C=C[C@@H](CC#N)OC/C=C\CC(=O)O: 1.9

### C4H6BFO2 (±0.4 kcal/mol)

- C=C(/C=C\F)B(O)O: 0.0
- OB(O)CC#CCF: 13.6

### C11H16O3 (±0.6 kcal/mol)

- CC(C)(C)CC(=O)OCc1ccco1: 0.0
- COCC[C@@H](O)c1ccc(OC)cc1: 19.3
- C=C[C@@H](OC(=O)CC(C)=O)C1CCC1: 22.0
- C=C[C@@H](OC/C=C/CC(=O)O)C1CC1: 40.3

### C12H13N (±0.2 kcal/mol)

- N#C[C@@H]1CC[C@H]1Cc1ccccc1: 0.0
- N#C[C@@H]1CC[C@@H]1Cc1ccccc1: 0.1